# Geometry and vibrations, computed (gas phase, Å, at the energy minimum)

## CC(C)[C@H]1C[N@]1CC(=O)O, C7H13NO2

23
C7H13NO2
C -0.03 -1.34 1.60
C 0.79 -0.12 1.19
C 1.08 0.78 2.38
C 0.06 0.66 0.13
C 0.79 1.49 -0.87
N 0.20 0.21 -1.26
C -1.00 0.30 -2.08
C -1.62 -1.08 -2.26
O -2.75 -1.25 -2.64
O -0.79 -2.09 -2.00
H -0.97 -1.03 2.05
H 0.51 -1.94 2.34
H -0.25 -1.98 0.75
H 1.73 -0.46 0.75
H 1.62 0.23 3.16
H 1.68 1.64 2.09
H 0.15 1.15 2.82
H -0.93 1.01 0.40
H 0.30 2.38 -1.24
H 1.87 1.51 -0.85
H -1.76 0.97 -1.68
H -0.73 0.66 -3.08
H 0.04 -1.68 -1.69

Harmonic vibrations (cm^-1): 53, 71, 82, 110, 199, 225, 234, 280, 304, 378, 393, 446, 466, 520, 584, 651, 776, 793, 862, 886, 906, 931, 935, 975, 993, 1033, 1069, 1100, 1125, 1159, 1191, 1198, 1225, 1250, 1257, 1297, 1324, 1352, 1353, 1407, 1419, 1426, 1452, 1480, 1494, 1500, 1511, 1514, 1524, 1851, 3031, 3032, 3032, 3037, 3089, 3104, 3106, 3110, 3118, 3121, 3121, 3215, 3584
Zero-point energy: 5.410 eV
Entropy at 298.15 K (vibrations below 60 cm^-1 counted as 60): 428.7 J/(mol K)
Rotational constants (GHz): 2.371, 0.765, 0.646

## COC/C=C/Cc1cccs1, C9H12OS

23
C9H12OS
C -1.56 1.42 -2.42
O -0.60 0.98 -3.35
C 0.70 0.92 -2.80
C 0.85 -0.18 -1.79
C 1.19 0.03 -0.52
C 1.32 -1.06 0.50
C 0.35 -0.90 1.64
C 0.61 -0.93 2.98
C -0.56 -0.76 3.77
C -1.69 -0.61 3.01
S -1.33 -0.66 1.34
H -1.65 0.74 -1.57
H -1.30 2.41 -2.03
H -2.51 1.48 -2.94
H 1.36 0.75 -3.65
H 0.96 1.88 -2.35
H 0.64 -1.18 -2.14
H 1.37 1.04 -0.18
H 2.33 -1.06 0.93
H 1.18 -2.03 0.02
H 1.60 -1.06 3.38
H -0.57 -0.76 4.85
H -2.70 -0.46 3.34

Harmonic vibrations (cm^-1): 20, 35, 61, 97, 126, 184, 218, 245, 290, 323, 394, 446, 501, 540, 571, 618, 676, 708, 760, 827, 843, 870, 910, 914, 951, 981, 1001, 1059, 1080, 1098, 1112, 1155, 1178, 1186, 1210, 1228, 1260, 1297, 1316, 1326, 1357, 1397, 1401, 1477, 1478, 1485, 1496, 1499, 1518, 1580, 1721, 2994, 2999, 3033, 3065, 3078, 3091, 3138, 3141, 3146, 3206, 3225, 3255
Zero-point energy: 5.170 eV
Entropy at 298.15 K (vibrations below 60 cm^-1 counted as 60): 450.5 J/(mol K)
Rotational constants (GHz): 2.044, 0.477, 0.403

## COC/C=C\Cc1cccs1, C9H12OS

23
C9H12OS
C -0.65 1.63 2.73
O 0.48 1.22 1.99
C 0.54 -0.19 1.89
C 1.74 -0.53 1.06
C 1.72 -1.23 -0.08
C 0.50 -1.82 -0.72
C -0.21 -0.84 -1.62
C -0.27 0.52 -1.52
C -1.09 1.12 -2.52
C -1.64 0.19 -3.36
S -1.16 -1.40 -2.95
H -0.62 2.71 2.79
H -1.57 1.32 2.24
H -0.63 1.21 3.74
H -0.38 -0.57 1.43
H 0.63 -0.63 2.89
H 2.68 -0.12 1.42
H 2.65 -1.36 -0.62
H 0.78 -2.70 -1.30
H -0.20 -2.17 0.04
H 0.25 1.08 -0.75
H -1.26 2.18 -2.60
H -2.29 0.36 -4.20

Harmonic vibrations (cm^-1): 21, 31, 63, 91, 132, 194, 220, 235, 284, 327, 412, 473, 492, 569, 576, 599, 695, 707, 758, 805, 855, 867, 917, 926, 982, 997, 1001, 1016, 1064, 1094, 1118, 1141, 1162, 1186, 1220, 1236, 1262, 1272, 1287, 1342, 1385, 1397, 1449, 1480, 1481, 1499, 1500, 1512, 1523, 1578, 1716, 2976, 2993, 3030, 3046, 3049, 3083, 3141, 3159, 3180, 3207, 3222, 3254
Zero-point energy: 5.176 eV
Entropy at 298.15 K (vibrations below 60 cm^-1 counted as 60): 449.6 J/(mol K)
Rotational constants (GHz): 1.641, 0.539, 0.444

## O=C(OCCl)OCc1ccc([N+](=O)[O-])cc1, C9H8ClNO5

24
C9H8ClNO5
O 1.63 -0.07 -1.94
C 2.12 -0.67 -1.01
O 3.36 -0.49 -0.52
C 4.15 0.42 -1.25
Cl 4.91 -0.37 -2.65
O 1.53 -1.61 -0.28
C 0.16 -1.87 -0.63
C -0.76 -0.86 0.02
C -1.09 -1.00 1.37
C -1.91 -0.07 1.99
C -2.40 0.99 1.23
N -3.27 1.97 1.87
O -3.69 2.89 1.19
O -3.53 1.81 3.06
C -2.09 1.14 -0.11
C -1.26 0.21 -0.72
H 4.93 0.74 -0.58
H 3.55 1.24 -1.63
H 0.05 -1.86 -1.71
H -0.03 -2.87 -0.24
H -0.70 -1.83 1.93
H -2.18 -0.15 3.03
H -2.49 1.98 -0.66
H -0.99 0.32 -1.76

Harmonic vibrations (cm^-1): 18, 30, 36, 55, 65, 97, 107, 180, 219, 260, 303, 337, 364, 399, 417, 420, 502, 528, 597, 640, 652, 691, 711, 758, 770, 803, 823, 853, 871, 888, 908, 988, 1000, 1004, 1017, 1037, 1040, 1124, 1133, 1154, 1198, 1243, 1282, 1302, 1307, 1339, 1351, 1381, 1388, 1417, 1452, 1488, 1501, 1536, 1589, 1653, 1658, 1815, 3096, 3128, 3158, 3190, 3208, 3211, 3237, 3237
Zero-point energy: 4.660 eV
Entropy at 298.15 K (vibrations below 60 cm^-1 counted as 60): 514.2 J/(mol K)
Rotational constants (GHz): 1.262, 0.170, 0.162